## Computed bonds broken and formed (gas phase, 298.15 K, bond dissociation enthalpies in kJ/mol, from a machine-learned potential, ±2 kJ/mol)

Fc1ncccc1C1CC1 + CCl (chloromethane) → C (methane) + Fc1ncccc1C1(Cl)CC1
Broken: H-C in Fc1ncccc1C1CC1 408, C-Cl in CCl (chloromethane) 350
Formed: H-C in C (methane) 438, C-Cl in Fc1ncccc1C1(Cl)CC1 334
ΔH = 758 - 772 = -14 kJ/mol

CCC=COc1ccccc1 + BrBr (bromine) → BrCC=COc1ccccc1 + CBr (bromomethane)
Broken: C-C in CCC=COc1ccccc1 308, Br-Br in BrBr (bromine) 192
Formed: C-Br in BrCC=COc1ccccc1 231, C-Br in CBr (bromomethane) 294
ΔH = 500 - 525 = -25 kJ/mol